## Geometry and vibrations (calculated, gas phase, Å, at the energy minimum)

### CSc1nnnc(F)c1C, C5H6FN3S

16
CSc1nnnc(F)c1C
F -0.642 0.927 -3.172
H -0.467 2.715 -1.481
C -0.212 0.678 -0.891
N -0.130 -2.016 -1.457
H -0.318 -2.029 2.412
C -0.255 2.138 -0.587
H -1.023 2.344 0.160
H 1.424 -1.900 2.093
C -0.401 0.131 -2.140
H 0.699 2.464 -0.172
N -0.365 -1.157 -2.429
H 0.735 -1.170 3.567
C 0.560 -1.401 2.519
S 0.296 0.190 1.723
C 0.031 -0.304 0.074
N 0.068 -1.611 -0.218

Vibrational wavenumbers, cm⁻¹: 74, 102, 120, 170, 181, 220, 263, 286, 318, 416, 509, 531, 563, 630, 660, 738, 790, 854, 936, 985, 994, 1038, 1059, 1080, 1143, 1257, 1301, 1364, 1399, 1423, 1466, 1479, 1485, 1493, 1549, 1617, 3044, 3068, 3106, 3162, 3167, 3178
Zero-point energy: 3.051 eV
Entropy at 298.15 K (vibrations below 60 cm^-1 counted as 60): 408.5 J/(mol K)
Rotational constants (GHz): 2.181, 0.881, 0.632

### CSc1nnnc(F)c1N(C)C(F)F, C6H7F3N4S

21
CSc1nnnc(F)c1N(C)C(F)F
F -0.004 -3.110 0.620
H -2.788 -1.425 0.943
H -2.654 -0.836 -0.726
N 0.051 3.016 0.305
C -0.041 -1.845 1.084
S 1.688 -0.195 -1.182
H 3.416 1.459 -0.900
N 0.881 2.180 -0.287
C -2.201 -1.474 0.028
C 2.929 0.982 -1.744
N -1.059 2.591 0.872
N -0.814 -1.043 0.218
C -1.330 1.300 0.865
H 2.476 1.733 -2.382
H 0.970 -1.460 1.187
H 3.644 0.388 -2.307
C -0.538 0.332 0.276
C 0.605 0.871 -0.330
F -2.454 0.958 1.471
F -0.593 -1.927 2.332
H -2.186 -2.493 -0.344

Vibrational wavenumbers, cm⁻¹: 38, 59, 70, 81, 138, 147, 174, 187, 217, 225, 253, 280, 307, 351, 390, 462, 513, 538, 594, 610, 616, 633, 734, 753, 803, 854, 958, 984, 988, 996, 1048, 1055, 1119, 1151, 1162, 1218, 1255, 1301, 1335, 1364, 1373, 1414, 1456, 1466, 1473, 1479, 1503, 1527, 1540, 1601, 3063, 3067, 3140, 3146, 3164, 3166, 3178
Zero-point energy: 3.888 eV
Entropy at 298.15 K (vibrations below 60 cm^-1 counted as 60): 491.6 J/(mol K)
Rotational constants (GHz): 0.749, 0.580, 0.367

### CSc1nnnc2c1NC[C@H](N(C)[C@H]1CCCNCC1)C2, C14H24N6S

45
CSc1nnnc2c1NC[C@H](N(C)[C@H]1CCCNCC1)C2
H 2.569 1.756 0.390
N 1.657 -1.232 -2.924
H -0.294 2.458 1.167
H -1.735 0.604 -6.404
H -0.255 -3.380 0.144
C -0.988 0.249 -5.698
N 1.431 -1.700 -1.715
C 0.184 -1.835 -1.259
C -0.610 -0.978 -3.290
N 0.645 -0.873 -3.710
H 3.678 1.528 3.047
H -3.338 -1.441 0.168
C -0.923 -1.475 -2.017
C 0.413 1.812 0.641
C 2.140 2.641 2.326
H 0.190 0.802 3.240
H 0.884 -2.181 0.720
H -1.979 1.530 1.692
C -2.433 -1.949 -0.154
N 2.670 1.520 3.101
C -2.111 0.455 1.625
H -2.613 -3.022 -0.062
H 1.853 3.352 0.331
H -0.383 1.075 -5.340
C 0.266 0.365 1.098
H -1.438 -1.993 1.737
H 2.677 -0.215 1.850
H -2.879 -1.010 -1.993
N -1.084 -0.128 0.773
C -1.238 -1.582 0.735
H 0.356 -0.893 2.828
N -2.198 -1.605 -1.553
C 0.686 0.113 2.553
S -1.916 -0.480 -4.342
C 1.810 2.393 0.851
H 2.484 -0.475 3.577
H 0.958 -0.197 0.470
H -2.102 0.042 2.644
C -0.029 -2.311 0.144
C 2.197 0.183 2.756
H 2.872 3.444 2.410
H 0.146 1.844 -0.417
H -3.100 0.282 1.205
H -0.352 -0.498 -6.161
H 1.232 3.008 2.815

Vibrational wavenumbers, cm⁻¹: 22, 26, 41, 54, 70, 91, 135, 144, 153, 165, 176, 187, 204, 239, 249, 262, 283, 306, 316, 362, 375, 395, 403, 418, 424, 456, 465, 482, 519, 525, 546, 577, 596, 610, 678, 714, 739, 772, 788, 798, 837, 852, 858, 872, 892, 907, 925, 959, 983, 984, 993, 996, 1017, 1021, 1026, 1040, 1055, 1078, 1088, 1103, 1116, 1146, 1161, 1167, 1170, 1182, 1201, 1228, 1232, 1263, 1274, 1278, 1284, 1293, 1314, 1326, 1333, 1345, 1358, 1370, 1371, 1375, 1387, 1389, 1395, 1399, 1415, 1418, 1431, 1463, 1464, 1478, 1485, 1485, 1489, 1493, 1494, 1505, 1512, 1514, 1518, 1524, 1529, 1589, 1607, 2942, 2951, 2959, 3008, 3026, 3028, 3029, 3038, 3053, 3061, 3066, 3068, 3073, 3076, 3081, 3090, 3093, 3126, 3130, 3148, 3165, 3174, 3549, 3604
Zero-point energy: 10.573 eV
Entropy at 298.15 K (vibrations below 60 cm^-1 counted as 60): 611.0 J/(mol K)
Rotational constants (GHz): 0.480, 0.179, 0.162

### CSc1nnncc1P(C)C, C6H10N3PS

21
CSc1nnncc1P(C)C
C -0.915 -2.864 0.422
H -2.576 -0.938 0.030
H -1.427 -2.807 -0.539
C -0.038 1.218 0.264
H -0.409 -3.826 0.489
H 1.227 3.689 1.206
H 1.797 -2.683 -0.949
N -2.679 1.087 -0.196
N -0.748 2.320 0.019
H 1.939 -0.932 -1.111
H 0.539 -1.773 -1.815
H 2.899 3.381 0.667
C 1.847 3.190 0.470
C -1.979 -0.038 0.035
P 0.360 -1.564 0.631
H 1.580 3.528 -0.525
N -2.054 2.238 -0.213
C -0.618 -0.064 0.261
C 1.235 -1.750 -0.977
H -1.644 -2.816 1.229
S 1.664 1.405 0.600

Vibrational wavenumbers, cm⁻¹: 55, 67, 95, 133, 154, 184, 184, 218, 232, 257, 275, 283, 358, 421, 432, 481, 556, 684, 710, 730, 742, 792, 809, 833, 885, 919, 956, 970, 981, 984, 997, 1057, 1147, 1205, 1253, 1317, 1332, 1358, 1378, 1464, 1468, 1470, 1478, 1480, 1484, 1499, 1557, 3032, 3036, 3066, 3121, 3124, 3132, 3141, 3166, 3176, 3205
Zero-point energy: 4.310 eV
Entropy at 298.15 K (vibrations below 60 cm^-1 counted as 60): 463.0 J/(mol K)
Rotational constants (GHz): 1.122, 0.744, 0.482

### CSc1nnnn1C(=O)N[C@H]1SCC[C@H]2[C@H]1CC[C@@H]1CCCS[C@@H]12, C15H23N5OS3

47
CSc1nnnn1C(=O)N[C@H]1SCC[C@H]2[C@H]1CC[C@@H]1CCCS[C@@H]12
N 1.499 0.670 -1.093
N 0.490 -0.553 -5.215
H -0.434 0.906 3.567
S -2.468 1.751 2.600
H -0.554 3.301 1.895
H 0.628 3.359 -0.276
H -0.223 -2.627 2.258
H 0.301 -1.231 0.252
C 0.356 2.710 1.771
C -0.939 0.732 2.612
H -2.269 -2.097 1.142
H 3.023 0.184 0.181
C 1.231 0.372 1.351
S 2.770 2.503 0.421
H 1.827 0.474 2.265
C 1.881 -0.288 -1.949
N -0.118 0.542 -4.677
H 0.613 -1.466 3.276
H -1.971 -0.504 0.487
H 2.465 -3.775 -6.275
C -3.699 -0.601 1.784
H 1.441 4.368 0.904
C 0.023 -1.568 2.360
H 0.855 1.365 -1.435
H 0.827 -3.087 -6.140
C -0.017 1.252 1.496
O 2.687 -1.171 -1.767
S 2.340 -2.388 -4.399
C 2.141 0.824 0.202
N 0.290 0.765 -3.485
H 2.153 -2.097 -6.785
C -3.710 0.469 2.873
C -2.276 -1.034 1.390
C 1.889 -2.875 -6.077
H -3.565 0.037 3.862
C 0.860 -1.098 1.182
H -1.726 -1.070 3.452
H -4.223 -0.225 0.906
C 1.309 -1.008 -4.286
C 1.184 3.338 0.664
H -0.581 1.210 0.556
H -4.661 0.999 2.892
H -4.263 -1.462 2.151
H 1.766 -1.699 1.091
N 1.202 -0.203 -3.202
C -1.268 -0.764 2.507
H 0.913 2.762 2.710

Vibrational wavenumbers, cm⁻¹: 12, 19, 33, 46, 57, 77, 100, 111, 125, 150, 157, 173, 178, 203, 210, 235, 241, 248, 270, 281, 318, 335, 346, 364, 372, 392, 412, 419, 448, 486, 510, 516, 540, 545, 579, 621, 663, 685, 696, 700, 719, 731, 756, 768, 782, 785, 833, 844, 867, 891, 902, 925, 942, 956, 972, 987, 992, 1001, 1005, 1013, 1033, 1043, 1068, 1086, 1090, 1098, 1105, 1117, 1126, 1138, 1144, 1157, 1180, 1190, 1206, 1210, 1229, 1238, 1266, 1268, 1277, 1288, 1298, 1306, 1308, 1329, 1337, 1340, 1344, 1355, 1364, 1366, 1372, 1378, 1384, 1390, 1397, 1404, 1420, 1425, 1450, 1468, 1476, 1482, 1482, 1484, 1489, 1493, 1499, 1508, 1558, 1799, 3000, 3014, 3017, 3020, 3027, 3032, 3032, 3035, 3035, 3047, 3061, 3065, 3071, 3077, 3079, 3083, 3095, 3095, 3104, 3115, 3164, 3172, 3600
Zero-point energy: 10.529 eV
Entropy at 298.15 K (vibrations below 60 cm^-1 counted as 60): 660.7 J/(mol K)
Rotational constants (GHz): 0.303, 0.109, 0.097